# Calculated conformers (isolated molecules, atoms numbered as in the SMILES, hydrogens last, from a machine-learned potential, ±0.1 kcal/mol)

## CN(C)c1ccc(OC[C@H]2CC[C@@H](Cl)CN2)c(S(C)(=O)=O)c1

conformer,shape,ΔE (kcal/mol)
1,C1-N2-C4-C5 163°; C6-C7-O8-C9 -29°; C7-O8-C9-C10 -161°; O8-C9-C10-C11 -64°; C7-C17-S18-C19 66°; C9 on C10 equatorial; Cl14 on C13 axial; hydrogen bond N16-H···O20 2.20 Å,0.00
2,C1-N2-C4-C5 21°; C6-C7-O8-C9 28°; C7-O8-C9-C10 170°; O8-C9-C10-C11 -60°; C7-C17-S18-C19 -64°; C9 on C10 equatorial; Cl14 on C13 axial,1.31
3,C1-N2-C4-C5 19°; C6-C7-O8-C9 -49°; C7-O8-C9-C10 -86°; O8-C9-C10-C11 70°; C7-C17-S18-C19 62°; C9 on C10 equatorial; Cl14 on C13 axial,2.43
4,C1-N2-C4-C5 164°; C6-C7-O8-C9 -78°; C7-O8-C9-C10 157°; O8-C9-C10-C11 -65°; C7-C17-S18-C19 64°; C9 on C10 equatorial; Cl14 on C13 axial,3.07
5,C1-N2-C4-C5 -20°; C6-C7-O8-C9 37°; C7-O8-C9-C10 -103°; O8-C9-C10-C11 -176°; C7-C17-S18-C19 -64°; C9 on C10 equatorial; Cl14 on C13 axial,5.21

## CN(C)c1ccc(OCc2ccc3cc4c(cc3c2)CCC4)cc1

conformer,shape,ΔE (kcal/mol)
1,C1-N2-C4-C5 -18°; C6-C7-O8-C9 7°; C7-O8-C9-C10 -77°; O8-C9-C10-C11 166°,0.00
2,C1-N2-C4-C5 17°; C6-C7-O8-C9 7°; C7-O8-C9-C10 -76°; O8-C9-C10-C11 161°,0.00
3,C1-N2-C4-C5 -155°; C6-C7-O8-C9 2°; C7-O8-C9-C10 -73°; O8-C9-C10-C11 -32°,0.13
4,C1-N2-C4-C5 25°; C6-C7-O8-C9 -177°; C7-O8-C9-C10 -179°; O8-C9-C10-C11 -169°,0.63
5,C1-N2-C4-C5 160°; C6-C7-O8-C9 177°; C7-O8-C9-C10 -180°; O8-C9-C10-C11 -80°,0.75

## CN(C)c1ccc([P@](C)[C@@H](N)C(C)(C)C)cc1

conformer,shape,ΔE (kcal/mol)
1,C1-N2-C4-C5 -165°; C6-C7-P8-C9 -173°; C7-P8-C10-N11 64°; P8-C10-N11-H30 -50°; P8-C10-C12-C13 -178°,0.00
2,C1-N2-C4-C5 165°; C6-C7-P8-C9 53°; C7-P8-C10-N11 153°; P8-C10-N11-H30 -66°; P8-C10-C12-C13 51°,0.23
3,C1-N2-C4-C5 -165°; C6-C7-P8-C9 -174°; C7-P8-C10-N11 62°; P8-C10-N11-H30 65°; P8-C10-C12-C13 -63°,0.64
4,C1-N2-C4-C5 -162°; C6-C7-P8-C9 -129°; C7-P8-C10-N11 161°; P8-C10-N11-H30 -171°; P8-C10-C12-C13 -55°,1.24

## CN(C)c1ccc(S(C)(=O)=O)cc1O

conformer,shape,ΔE (kcal/mol)
1,C1-N2-C4-C5 -97°; C6-C7-S8-C9 95°; C12-C13-O14-H27 -168°,0.00
2,C1-N2-C4-C5 -53°; C6-C7-S8-C9 -92°; C12-C13-O14-H27 176°,0.36
3,C1-N2-C4-C5 69°; C6-C7-S8-C9 90°; C12-C13-O14-H27 178°,0.38
4,C1-N2-C4-C5 -123°; C6-C7-S8-C9 -84°; C12-C13-O14-H27 -1°,3.11

## CN(C)c1ccc([Si](C)(C)C)c(N(C)CNN)c1N

conformer,shape,ΔE (kcal/mol)
1,C1-N2-C4-C5 -106°; C6-C7-Si8-C9 -121°; C7-C12-N13-C14 123°; C12-N13-C15-N16 -69°; N13-C15-N16-N17 98°,0.00
2,C1-N2-C4-C5 -103°; C6-C7-Si8-C9 -108°; C7-C12-N13-C14 115°; C12-N13-C15-N16 170°; N13-C15-N16-N17 -50°,2.70
3,C1-N2-C4-C5 22°; C6-C7-Si8-C9 127°; C7-C12-N13-C14 113°; C12-N13-C15-N16 154°; N13-C15-N16-N17 -177°,3.35
4,C1-N2-C4-C5 -90°; C6-C7-Si8-C9 -107°; C7-C12-N13-C14 112°; C12-N13-C15-N16 171°; N13-C15-N16-N17 -49°,4.26
5,C1-N2-C4-C5 -107°; C6-C7-Si8-C9 -178°; C7-C12-N13-C14 -92°; C12-N13-C15-N16 -42°; N13-C15-N16-N17 -54°,4.50

## CN(C)c1ccc2c(CO)cccc2c1

conformer,shape,ΔE (kcal/mol)
1,C1-N2-C4-C5 25°; C7-C8-C9-O10 -64°; C8-C9-O10-H26 -48°,0.00
2,C1-N2-C4-C5 171°; C7-C8-C9-O10 -74°; C8-C9-O10-H26 37°,0.93
3,C1-N2-C4-C5 -28°; C7-C8-C9-O10 -180°; C8-C9-O10-H26 -177°,1.61